## Reaction energies, calculated (isolated molecules, 298.15 K, ±0.7 kcal/mol)

reaction: ΔH (kcal/mol) | Gibbs energy of reaction (kcal/mol)
CC1CCCCC1S + propane, CCC -> CC(C)C1CCCCC1S + methane, C: -2.3 | -0.3
CC(C)C1CCCCC1(S)Cl + hydrogen chloride, Cl -> CC(C)C1CCCCC1S + chlorine, ClCl: 28.8 | 27.4